Calculated bond strengths of Oc1cnc(C(F)F)[nH]1 (isolated molecules, 298.15 K, from a machine-learned potential, ±0.02 eV)

bond	radicals formed	bond dissociation enthalpy (eV)
O-H	[O]c1cnc(C(F)F)[nH]1 + [H]	3.142
N-H	OC1=CN=C(C(F)F)[N]1 + [H]	3.677
C-H	Oc1cnc([C](F)F)[nH]1 + [H]	4.217
C-F	Oc1cnc([CH]F)[nH]1 + [F]	4.672
C-C	Oc1cn[c][nH]1 + F[CH]F	4.809
C-O	[OH] + FC(F)c1nc[c][nH]1	5.020
C-H	Oc1[c]nc(C(F)F)[nH]1 + [H]	5.150